Geometry and vibrations of COc1ccc(CCC(F)F)cc1, C10H12F2O (calculated, gas phase, Å, at the energy minimum)

Harmonic vibrations (cm^-1): 33, 39, 54, 93, 143, 159, 237, 250, 277, 347, 366, 423, 425, 460, 495, 525, 567, 584, 647, 720, 737, 807, 829, 834, 855, 950, 962, 978, 1005, 1032, 1079, 1086, 1112, 1131, 1152, 1183, 1196, 1202, 1214, 1236, 1263, 1288, 1336, 1340, 1360, 1377, 1408, 1448, 1456, 1480, 1484, 1499, 1507, 1518, 1556, 1630, 1666, 3021, 3052, 3057, 3089, 3098, 3106, 3119, 3158, 3167, 3174, 3206, 3220
Zero-point energy: 128.0 kcal/mol
Entropy at 298.15 K (vibrations below 60 cm^-1 counted as 60): 463.4 J/(mol K)
Rotational constants (GHz): 1.658, 0.354, 0.336

25
COc1ccc(CCC(F)F)cc1
C 1.659 -2.357 -3.107
O 0.974 -2.690 -1.915
C 0.381 -1.669 -1.242
C 0.419 -0.337 -1.637
C -0.236 0.626 -0.866
C -0.928 0.289 0.289
C -1.600 1.336 1.138
C -0.827 1.644 2.422
C 0.546 2.187 2.147
F 0.458 3.359 1.454
F 1.178 2.469 3.319
C -0.951 -1.058 0.668
C -0.309 -2.027 -0.081
H 2.042 -3.291 -3.503
H 2.490 -1.677 -2.908
H 0.984 -1.902 -3.834
H 0.944 -0.032 -2.529
H -0.199 1.662 -1.180
H -1.720 2.254 0.563
H -2.600 0.998 1.413
H -1.358 2.382 3.024
H -0.709 0.740 3.021
H 1.184 1.515 1.575
H -1.488 -1.352 1.562
H -0.333 -3.068 0.206